Conformers, calculated (isolated molecules, atoms numbered as in the SMILES, hydrogens last, ±0.4 kJ/mol)

COC(=O)CC(=O)Nc1cccc(Cl)c1:

conformer: shape, energy above the lowest (kJ/mol)
1: C1-O2-C3-O4 -1°; O2-C3-C5-C6 141°; C3-C5-C6-O7 -153°; C5-C6-N8-C9 178°; C6-N8-C9-C10 179°; hydrogen bond N8-H···O4 1.93 Å, 0.0
2: C1-O2-C3-O4 -1°; O2-C3-C5-C6 157°; C3-C5-C6-O7 -162°; C5-C6-N8-C9 179°; C6-N8-C9-C10 -2°; hydrogen bond N8-H···O4 1.89 Å, 0.1
3: C1-O2-C3-O4 1°; O2-C3-C5-C6 -155°; C3-C5-C6-O7 161°; C5-C6-N8-C9 -178°; C6-N8-C9-C10 -178°; hydrogen bond N8-H···O4 1.89 Å, 0.1
4: C1-O2-C3-O4 0°; O2-C3-C5-C6 176°; C3-C5-C6-O7 -177°; C5-C6-N8-C9 180°; C6-N8-C9-C10 -179°; hydrogen bond N8-H···O4 1.87 Å, 0.7
5: C1-O2-C3-O4 -1°; O2-C3-C5-C6 -73°; C3-C5-C6-O7 -134°; C5-C6-N8-C9 178°; C6-N8-C9-C10 2°, 10.6

CC#CCCO:

1: C3-C4-C5-O6 60°; C4-C5-O6-H14 -54°, 0.0
2: C3-C4-C5-O6 -180°; C4-C5-O6-H14 -178°, 5.5
3: C3-C4-C5-O6 -178°; C4-C5-O6-H14 -69°, 5.9
4: C3-C4-C5-O6 68°; C4-C5-O6-H14 -171°, 10.3
5: C3-C4-C5-O6 -61°; C4-C5-O6-H14 -59°, 10.4

CCOc1ccccc1/N=C/c1ncns1:

1: C1-C2-O3-C4 176°; C2-O3-C4-C5 8°; C8-C9-N10-C11 152°; N10-C11-C12-N13 178°, 0.0
2: C1-C2-O3-C4 -71°; C2-O3-C4-C5 -16°; C8-C9-N10-C11 -149°; N10-C11-C12-N13 180°, 5.3
3: C1-C2-O3-C4 -174°; C2-O3-C4-C5 -102°; C8-C9-N10-C11 -133°; N10-C11-C12-N13 -179°, 6.5
4: C1-C2-O3-C4 -71°; C2-O3-C4-C5 -66°; C8-C9-N10-C11 -140°; N10-C11-C12-N13 -180°, 7.6

CCOc1ccccc1/N=C\c1ncns1:

1: C1-C2-O3-C4 -176°; C2-O3-C4-C5 -4°; C8-C9-N10-C11 106°; N10-C11-C12-N13 177°, 0.0
2: C1-C2-O3-C4 -178°; C2-O3-C4-C5 -3°; C8-C9-N10-C11 104°; N10-C11-C12-N13 178°, 0.0
3: C1-C2-O3-C4 -76°; C2-O3-C4-C5 -7°; C8-C9-N10-C11 103°; N10-C11-C12-N13 175°, 4.0
4: C1-C2-O3-C4 -79°; C2-O3-C4-C5 -3°; C8-C9-N10-C11 -101°; N10-C11-C12-N13 -177°, 5.6
5: C1-C2-O3-C4 -171°; C2-O3-C4-C5 -108°; C8-C9-N10-C11 -102°; N10-C11-C12-N13 -179°, 6.3

CSc1coc(C(C)=O)n1:

1: C1-S2-C3-C4 1°; O5-C6-C7-C8 -180°, 0.0
2: C1-S2-C3-C4 -180°; O5-C6-C7-C8 -179°, 0.8
3: C1-S2-C3-C4 141°; O5-C6-C7-C8 1°, 7.6

COc1ccc(C/C=C\c2ccco2)cc1:

1: C1-O2-C3-C4 -178°; C5-C6-C7-C8 -111°; C6-C7-C8-C9 -107°; C8-C9-C10-C11 -175°, 0.0
2: C1-O2-C3-C4 -180°; C5-C6-C7-C8 81°; C6-C7-C8-C9 -109°; C8-C9-C10-C11 -172°, 0.0
3: C1-O2-C3-C4 0°; C5-C6-C7-C8 -79°; C6-C7-C8-C9 106°; C8-C9-C10-C11 177°, 0.1
4: C1-O2-C3-C4 0°; C5-C6-C7-C8 83°; C6-C7-C8-C9 -149°; C8-C9-C10-C11 -20°, 2.2
5: C1-O2-C3-C4 179°; C5-C6-C7-C8 88°; C6-C7-C8-C9 -180°; C8-C9-C10-C11 0°, 2.2